## Calculated heats of reaction (isolated molecules, 298.15 K, from a machine-learned potential, ±3 kJ/mol)

reaction	reaction enthalpy (kJ/mol)
CSc1cnc(C=O)cn1 + methane, C → formaldehyde, C=O + CSc1cnc(C)cn1	42
CS(=O)(=O)N1CCN(CN)CC1 + chlorine, ClCl → NCN1CCN(S(=O)(=O)CCl)CC1 + hydrogen chloride, Cl	-97
O=C(OCC(F)(F)F)C(O)Br + chlorine, ClCl → O=C(OC(Cl)C(F)(F)F)C(O)Br + hydrogen chloride, Cl	-104
SCSCC1CC1 + chlorine, ClCl → SC(Cl)SCC1CC1 + hydrogen chloride, Cl	-107